Calculated reaction enthalpies from bond strengths (gas phase, 298.15 K, bond dissociation enthalpies in kJ/mol, machine-learned potential, ±2 kJ/mol):

BrN1CCC(c2ccccc2)CC1 + ClCl (chlorine) → Clc1cccc(C2CCN(Br)CC2)c1 + Cl (hydrogen chloride); broken C-H in BrN1CCC(c2ccccc2)CC1 470.7, Cl-Cl in ClCl (chlorine) 242.0; formed C-Cl in Clc1cccc(C2CCN(Br)CC2)c1 405.5, H-Cl in Cl (hydrogen chloride) 431.1; ΔH 712.7 - 836.6 = -123.9 kJ/mol

BrN1CCCCC1 + CCl (chloromethane) → CBr (bromomethane) + ClN1CCCCC1; broken Br-N in BrN1CCCCC1 205.2, C-Cl in CCl (chloromethane) 349.7; formed Br-C in CBr (bromomethane) 293.5, N-Cl in ClN1CCCCC1 249.0; ΔH 554.9 - 542.5 = 12.4 kJ/mol

C#CC1CCN(Br)CC1 + N (ammonia) → NBr + C#CC1CCNCC1; broken Br-N in C#CC1CCN(Br)CC1 204.4, N-H in N (ammonia) 448.6; formed Br-N in NBr 217.8, N-H in C#CC1CCNCC1 397.8; ΔH 653.0 - 615.6 = 37.4 kJ/mol

C#CC1CCN(C#C)CC1 + O (water) → C#CO (hydroxyacetylene) + C#CN1CCCCC1; broken C-C in C#CC1CCN(C#C)CC1 520.5, O-H in O (water) 496.4; formed C-O in C#CO (hydroxyacetylene) 512.3, C-H in C#CN1CCCCC1 416.0; ΔH 1016.9 - 928.3 = 88.6 kJ/mol

C#CC1CCN(C(N)=O)CC1 + CCl (chloromethane) → C#CC1CCN(C(C)=O)CC1 + NCl; broken C-N in C#CC1CCN(C(N)=O)CC1 395.3, C-Cl in CCl (chloromethane) 349.7; formed C-C in C#CC1CCN(C(C)=O)CC1 359.1, N-Cl in NCl 256.4; ΔH 745.0 - 615.5 = 129.5 kJ/mol

C#CC1CCN(C=C)CC1 + S (hydrogen sulfide) → C=CS + C#CC1CCNCC1; broken C-N in C#CC1CCN(C=C)CC1 406.2, S-H in S (hydrogen sulfide) 380.5; formed C-S in C=CS 360.7, N-H in C#CC1CCNCC1 397.8; ΔH 786.7 - 758.5 = 28.2 kJ/mol